Calculated bond strengths of CN(C)CC(=O)NCC=O (isolated molecules, 298.15 K, machine-learned potential, ±0.5 kcal/mol):

bond,radicals formed,bond dissociation enthalpy (kcal/mol)
C-C,[CH2]NC(=O)CN(C)C + [CH]=O,76.8
C-N,C[N]C + [CH2]C(=O)NCC=O,77.5
C-N,[CH3] + C[N]CC(=O)NCC=O,78.3
C-H,CN(C)CC(=O)N[CH]C=O + [H],79.4
C-C,[CH2]N(C)C + O=[C]NCC=O,82.0
C-H,CN(C)[CH]C(=O)NCC=O + [H],88.9
C-H,CN(C)CC(=O)NC[C]=O + [H],89.8
C-N,CN(C)CC([NH])=O + [CH2]C=O,92.9
C-H,[CH2]N(C)CC(=O)NCC=O + [H],95.8
C-N,CN(C)C[C]=O + [NH]CC=O,98.5
N-H,CN(C)CC(=O)[N]CC=O + [H],114.3